Isomers, computed (isolated molecules, 298.15 K)

C9H15NO (±0.009 eV)

| isomer | ΔH relative to the lowest isomer listed (eV) |
| --- | --- |
| C[C@H]1CC[C@H]1C(=O)NC1CC1 | 0.029 |
| C[C@H]1CC[C@@H]1C(=O)NC1CC1 | 0.000 |

C9H11FN4O3S (±0.012 eV)

| isomer | ΔH relative to the lowest isomer listed (eV) |
| --- | --- |
| OC[C@H](CCO[C@@H](F)c1nnsn1)c1ncco1 | 0.000 |
| OC[C@H](CCO[C@H](F)c1nnsn1)c1ncco1 | 0.020 |

C13H14N4 (±0.012 eV)

| isomer | ΔH relative to the lowest isomer listed (eV) |
| --- | --- |
| C(=N\c1ccccc1)/n1nc2c(n1)CCCC2 | 0.000 |
| C(=N/c1ccccc1)/n1nc2c(n1)CCCC2 | 0.115 |

C5H6N4O4 (±0.01 eV)

| isomer | ΔH relative to the lowest isomer listed (eV) |
| --- | --- |
| O=C(N/C=N/O)OCc1ncon1 | 0.151 |
| O=C(N/C=N\O)OCc1ncon1 | 0.000 |

C5H7NO2 (±0.008 eV)

| isomer | ΔH relative to the lowest isomer listed (eV) |
| --- | --- |
| NC(=O)C/C=C\C=O | 0.003 |
| NC(=O)C/C=C/C=O | 0.000 |

C9H13NO3 (±0.01 eV)

| isomer | ΔH relative to the lowest isomer listed (eV) |
| --- | --- |
| C#CCC/N=C(/COC(C)=O)OC | 0.208 |
| C#CCC/N=C(\COC(C)=O)OC | 0.000 |

C14H19N3O6 (±0.04 eV)

| isomer | ΔH relative to the lowest isomer listed (eV) |
| --- | --- |
| COC(=O)CO[C@H](COC(=O)[C@@H]1CC[C@@H]1C(C)=O)c1ncn[nH]1 | 0.000 |
| O=C(CCOc1ccnc([N+](=O)[O-])c1)N[C@]1(CCO)CCCO1 | 2.018 |
| O=C(O[C@H]1[C@H](CO)CCOCC[C@H]1/C=N\O)c1cnncc1O | 2.096 |

C9H11NO (±0.02 eV)

| isomer | ΔH relative to the lowest isomer listed (eV) |
| --- | --- |
| c1ccc(O[C@H]2CCN2)cc1 | 0.272 |
| Nc1ccc([C@H]2CCO2)cc1 | 0.000 |
| CC(=O)[C@H]1C[C@@H]1/C=C/CC#N | 0.455 |